Calculated positions (Å), relaxed molecules. Atoms in the order of the SMILES, hydrogens last

COS(=O)(=O)c1ccccc1

Bonds of each atom but hydrogen, with their lengths:
C1: O2 1.438, H12 1.085, H13 1.086, H14 1.089
O2: C1 1.438, S3 1.580
S3: O2 1.580, O4 1.425, O5 1.417, C6 1.758
O4: S3 1.425
O5: S3 1.417
C6: S3 1.758, C7 1.393, C11 1.389
C7: C6 1.393, C8 1.388, H15 1.081
C8: C7 1.388, C9 1.392, H16 1.080
C9: C8 1.392, C10 1.390, H17 1.080
C10: C9 1.390, C11 1.391, H18 1.080
C11: C6 1.389, C10 1.391, H19 1.081

Angles: C1–O2–S3 117°, O2–S3–O4 109°, O2–S3–O5 104°, O2–S3–C6 103°, O4–S3–O5 122°, O4–S3–C6 108°, O5–S3–C6 109°, S3–C6–C7 119°, S3–C6–C11 120°, C7–C6–C11 122°, C6–C7–C8 119°, C7–C8–C9 120°, C8–C9–C10 120°, C9–C10–C11 120°, C6–C11–C10 119°

19
COS(=O)(=O)c1ccccc1
C -0.358 -2.584 0.966
O -1.497 -1.709 0.887
S -1.676 -0.898 -0.457
O -1.377 -1.755 -1.555
O -2.937 -0.265 -0.324
C -0.408 0.314 -0.344
C -0.583 1.389 0.524
C 0.421 2.342 0.624
C 1.579 2.218 -0.139
C 1.740 1.143 -1.005
C 0.742 0.180 -1.112
H -0.465 -3.109 1.909
H -0.366 -3.282 0.134
H 0.562 -2.001 0.966
H -1.496 1.473 1.096
H 0.297 3.184 1.289
H 2.355 2.966 -0.064
H 2.635 1.054 -1.603
H 0.836 -0.658 -1.788

C=C(/C=C\c1ccc([N+](=O)[O-])cc1)CCO

Bonds of each atom but hydrogen, with their lengths:
C1: C2 1.339, H17 1.081, H18 1.081
C2: C1 1.339, C3 1.476, C14 1.505
C3: C2 1.476, C4 1.341, H19 1.085
C4: C3 1.341, C5 1.476, H20 1.085
C5: C4 1.476, C6 1.398, C13 1.398
C6: C5 1.398, C7 1.387, H21 1.081
C7: C6 1.387, C8 1.387, H22 1.078
C8: C7 1.387, N9 1.469, C12 1.386
N9: C8 1.469, O10 1.221, O11 1.222
O10: N9 1.221
O11: N9 1.222
C12: C8 1.386, C13 1.387, H23 1.078
C13: C5 1.398, C12 1.387, H24 1.082
C14: C2 1.505, C15 1.525, H25 1.093, H26 1.090
C15: C14 1.525, O16 1.416, H27 1.096, H28 1.088
O16: C15 1.416, H29 0.962

Angles: C1–C2–C3 122°, C1–C2–C14 122°, C3–C2–C14 116°, C2–C3–C4 128°, C3–C4–C5 127°, C4–C5–C6 121°, C4–C5–C13 120°, C6–C5–C13 119°, C5–C6–C7 121°, C6–C7–C8 118°, C7–C8–N9 119°, C7–C8–C12 122°, N9–C8–C12 119°, C8–N9–O10 118°, C8–N9–O11 117°, O10–N9–O11 125°, C8–C12–C13 118°, C5–C13–C12 121°, C2–C14–C15 110°, C14–C15–O16 112°

29
C=C(/C=C\c1ccc([N+](=O)[O-])cc1)CCO
C 1.309 0.816 -1.680
C 0.045 0.690 -2.104
C -1.073 1.409 -1.463
C -1.338 1.519 -0.153
C -0.614 0.856 0.949
C -0.444 -0.531 0.976
C 0.229 -1.146 2.021
C 0.726 -0.353 3.045
N 1.446 -0.994 4.153
O 1.565 -2.209 4.123
O 1.883 -0.270 5.035
C 0.556 1.022 3.065
C -0.126 1.618 2.014
C -0.317 -0.195 -3.266
C -0.904 -1.511 -2.767
O 0.047 -2.270 -2.043
H 2.115 0.308 -2.191
H 1.562 1.441 -0.835
H -1.745 1.917 -2.147
H -2.162 2.159 0.143
H -0.856 -1.136 0.180
H 0.366 -2.215 2.055
H 0.949 1.597 3.888
H -0.270 2.690 2.013
H -1.054 0.303 -3.901
H 0.566 -0.408 -3.868
H -1.789 -1.311 -2.153
H -1.213 -2.129 -3.608
H 0.539 -1.662 -1.483

C=C(C)/C=N/OC(=O)COc1ccccc1

Bonds of each atom but hydrogen, with their lengths:
C1: C2 1.340, H17 1.081, H18 1.081
C2: C1 1.340, C3 1.497, C4 1.457
C3: C2 1.497, H19 1.089, H20 1.090, H21 1.087
C4: C2 1.457, N5 1.279, H22 1.088
N5: C4 1.279, O6 1.418
O6: N5 1.418, C7 1.353
C7: O6 1.353, O8 1.195, C9 1.522
O8: C7 1.195
C9: C7 1.522, O10 1.404, H23 1.089, H24 1.090
O10: C9 1.404, C11 1.368
C11: O10 1.368, C12 1.391, C16 1.394
C12: C11 1.391, C13 1.395, H25 1.079
C13: C12 1.395, C14 1.386, H26 1.080
C14: C13 1.386, C15 1.393, H27 1.080
C15: C14 1.393, C16 1.385, H28 1.081
C16: C11 1.394, C15 1.385, H29 1.081

Angles: C1–C2–C3 124°, C1–C2–C4 118°, C3–C2–C4 118°, C2–C4–N5 119°, C4–N5–O6 108°, N5–O6–C7 112°, O6–C7–O8 127°, O6–C7–C9 110°, O8–C7–C9 123°, C7–C9–O10 115°, C9–O10–C11 117°, O10–C11–C12 124°, O10–C11–C16 115°, C12–C11–C16 120°, C11–C12–C13 119°, C12–C13–C14 121°, C13–C14–C15 119°, C14–C15–C16 120°, C11–C16–C15 120°

29
C=C(C)/C=N/OC(=O)COc1ccccc1
C -1.138 -2.505 -3.545
C -0.009 -2.145 -2.920
C 1.331 -2.103 -3.587
C -0.090 -1.774 -1.513
N 0.978 -1.443 -0.893
O 0.632 -1.132 0.447
C 1.708 -0.775 1.186
O 2.847 -0.758 0.824
C 1.284 -0.432 2.607
O -0.066 -0.083 2.767
C -0.466 1.114 2.239
C 0.372 1.991 1.558
C -0.152 3.188 1.069
C -1.488 3.508 1.251
C -2.316 2.618 1.932
C -1.812 1.426 2.425
H -1.133 -2.793 -4.587
H -2.086 -2.519 -3.026
H 1.738 -1.093 -3.563
H 2.041 -2.739 -3.059
H 1.253 -2.433 -4.620
H -1.054 -1.786 -1.009
H 1.437 -1.324 3.212
H 1.959 0.345 2.965
H 1.415 1.768 1.395
H 0.501 3.866 0.540
H -1.883 4.437 0.867
H -3.360 2.854 2.081
H -2.437 0.724 2.958

CC(C)/C=C\C=N/N

Bonds of each atom but hydrogen, with their lengths:
C1: C2 1.528, H9 1.092, H10 1.089, H11 1.090
C2: C1 1.528, C3 1.527, C4 1.498, H12 1.090
C3: C2 1.527, H13 1.088, H14 1.092, H15 1.090
C4: C2 1.498, C5 1.343, H16 1.087
C5: C4 1.343, C6 1.459, H17 1.083
C6: C5 1.459, N7 1.287, H18 1.081
N7: C6 1.287, N8 1.382
N8: N7 1.382, H19 1.013, H20 1.007

Angles: C1–C2–C3 110°, C1–C2–C4 110°, C3–C2–C4 110°, C2–C4–C5 127°, C4–C5–C6 125°, C5–C6–N7 126°, C6–N7–N8 117°

20
CC(C)/C=C\C=N/N
C 0.956 1.489 1.745
C 0.877 0.846 0.361
C 2.249 0.855 -0.310
C 0.378 -0.562 0.477
C -0.777 -1.057 0.004
C -1.813 -0.274 -0.660
N -2.789 -0.739 -1.359
N -2.849 -2.109 -1.529
H 1.629 0.921 2.390
H -0.022 1.518 2.224
H 1.338 2.507 1.675
H 0.191 1.426 -0.257
H 2.207 0.418 -1.306
H 2.965 0.281 0.282
H 2.627 1.874 -0.396
H 1.042 -1.241 1.005
H -0.990 -2.106 0.171
H -1.821 0.801 -0.543
H -1.946 -2.547 -1.663
H -3.452 -2.301 -2.312

C#CC[C@H]1COC(=O)[C@@H]1C#N

Bonds of each atom but hydrogen, with their lengths:
C1: C2 1.205, H12 1.063
C2: C1 1.205, C3 1.462
C3: C2 1.462, C4 1.527, H13 1.090, H14 1.091
C4: C3 1.527, C5 1.525, C9 1.528, H15 1.091
C5: C4 1.525, O6 1.438, H16 1.085, H17 1.090
O6: C5 1.438, C7 1.351
C7: O6 1.351, O8 1.190, C9 1.531
O8: C7 1.190
C9: C4 1.528, C7 1.531, C10 1.454, H18 1.095
C10: C9 1.454, N11 1.156
N11: C10 1.156

Angles: C1–C2–C3 178°, C2–C3–C4 113°, C3–C4–C5 115°, C3–C4–C9 115°, C5–C4–C9 100°, C4–C5–O6 106°, C5–O6–C7 111°, O6–C7–O8 124°, O6–C7–C9 108°, O8–C7–C9 128°, C4–C9–C7 103°, C4–C9–C10 114°, C7–C9–C10 114°, C9–C10–N11 176°

18
C#CC[C@H]1COC(=O)[C@@H]1C#N
C -0.060 1.409 -2.630
C -0.543 1.329 -1.529
C -1.090 1.187 -0.181
C -0.559 -0.049 0.541
C -0.864 -1.373 -0.152
O 0.129 -2.296 0.326
C 1.209 -1.638 0.802
O 2.171 -2.181 1.244
C 0.963 -0.135 0.643
C 1.542 0.667 1.708
N 1.942 1.345 2.555
H 0.351 1.498 -3.606
H -2.178 1.136 -0.232
H -0.844 2.075 0.404
H -0.974 -0.069 1.550
H -1.838 -1.778 0.103
H -0.769 -1.286 -1.234
H 1.413 0.160 -0.311

C=CCNC(=O)[C@H](N)C(C)(C)C

Bonds of each atom but hydrogen, with their lengths:
C1: C2 1.331, H13 1.082, H14 1.081
C2: C1 1.331, C3 1.498, H15 1.083
C3: C2 1.498, N4 1.451, H16 1.089, H17 1.090
N4: C3 1.451, C5 1.352, H18 1.007
C5: N4 1.352, O6 1.223, C7 1.525
O6: C5 1.223
C7: C5 1.525, N8 1.465, C9 1.551, H19 1.097
N8: C7 1.465, H20 1.010, H21 1.012
C9: C7 1.551, C10 1.527, C11 1.532, C12 1.527
C10: C9 1.527, H22 1.092, H23 1.091, H24 1.087
C11: C9 1.532, H25 1.090, H26 1.091, H27 1.090
C12: C9 1.527, H28 1.090, H29 1.090, H30 1.090

Angles: C1–C2–C3 124°, C2–C3–N4 112°, C3–N4–C5 121°, N4–C5–O6 123°, N4–C5–C7 115°, O6–C5–C7 122°, C5–C7–N8 110°, C5–C7–C9 111°, N8–C7–C9 111°, C7–C9–C10 110°, C7–C9–C11 109°, C7–C9–C12 111°, C10–C9–C11 108°, C10–C9–C12 110°, C11–C9–C12 109°

30
C=CCNC(=O)[C@H](N)C(C)(C)C
C 0.157 -0.028 4.322
C 0.758 0.063 3.138
C 0.948 1.352 2.399
N 0.330 1.329 1.086
C 0.992 0.852 0.008
O 2.167 0.514 0.042
C 0.169 0.762 -1.273
N -0.977 1.671 -1.184
C -0.296 -0.692 -1.547
C 0.920 -1.585 -1.786
C -1.152 -0.707 -2.817
C -1.115 -1.243 -0.382
H -0.234 0.850 4.819
H 0.046 -0.976 4.829
H 1.147 -0.822 2.649
H 2.009 1.539 2.241
H 0.529 2.180 2.970
H -0.661 1.475 0.980
H 0.864 1.029 -2.078
H -1.540 1.603 -2.020
H -0.649 2.627 -1.135
H 0.585 -2.602 -1.999
H 1.502 -1.234 -2.640
H 1.580 -1.606 -0.923
H -1.356 -1.738 -3.107
H -0.634 -0.223 -3.646
H -2.117 -0.221 -2.672
H -0.509 -1.344 0.518
H -1.499 -2.231 -0.638
H -1.963 -0.597 -0.155